# Bond lengths and angles of C#CCC[C@@H](C#N)c1ccc(F)cc1, computed (isolated molecules, atoms numbered as in the SMILES, hydrogens last)

| bond | length (Å) |
| --- | --- |
| C1#C2 | 1.206 |
| C2-C3 | 1.462 |
| C3-C4 | 1.529 |
| C4-C5 | 1.540 |
| C5-C6 | 1.467 |
| C6#N7 | 1.156 |
| C5-C8 | 1.514 |
| C8:C9 | 1.394 |
| C9:C10 | 1.389 |
| C10:C11 | 1.383 |
| C11-F12 | 1.342 |
| C11:C13 | 1.382 |
| C13:C14 | 1.391 |
| C14:C8 | 1.393 |

| angle | value (degrees) |
| --- | --- |
| C1-C2-C3 | 177.8 |
| C2-C3-C4 | 112.4 |
| C3-C4-C5 | 112.5 |
| C4-C5-C6 | 108.9 |
| C4-C5-C8 | 112.4 |
| C6-C5-C8 | 111.1 |
| C5-C6-N7 | 178.1 |
| C5-C8-C9 | 121.0 |
| C5-C8-C14 | 119.8 |
| C9-C8-C14 | 119.2 |
| C8-C9-C10 | 120.7 |
| C9-C10-C11 | 118.5 |
| C10-C11-F12 | 118.8 |
| C10-C11-C13 | 122.3 |